**Computed enthalpies of isomers (gas phase, 298.15 K)**

C10H19NO4 (±0.2 kcal/mol):

isomer: ΔH relative to the lowest isomer listed (kcal/mol)
- CCO[C@@H]1CC[C@@](O)(C(=O)O)[C@@H](CN)C1: 0.0
- CCO[C@@H]1CC[C@@](O)(C(=O)O)[C@H](CN)C1: 0.4
- CCO[C@@H]1CC[C@](O)(C(=O)O)[C@@H](CN)C1: 0.8
- CCO[C@@H]1CC[C@](O)(C(=O)O)[C@H](CN)C1: 3.9

C4H6F3O3P (±0.5 kcal/mol):

- O=C(O)CC[P@@H]OC(F)(F)F: 0.0
- CC(=O)OC[P@@H]OC(F)(F)F: 10.3
- COC(=O)C[P@@H]OC(F)(F)F: 11.1
- CC(=O)O[P@@H]COC(F)(F)F: 12.5
- O=C(O)C[P@@H]COC(F)(F)F: 16.4

C17H28BNO3 (±0.3 kcal/mol):

- CN[C@@H]1[C@@H]2C[C@@H](B(O)O)[C@H](Cc3ccco3)[C@H]2CCC[C@H]1C: 0.0
- CN[C@@H]1[C@@H]2C[C@H](B(O)O)[C@@H](Cc3ccco3)[C@H]2CCC[C@@H]1C: 1.8
- CN[C@@H]1[C@@H]2C[C@@H](B(O)O)[C@@H](Cc3ccco3)[C@@H]2CCC[C@@H]1C: 2.5
- CN[C@@H]1[C@@H]2C[C@@H](B(O)O)[C@@H](Cc3ccco3)[C@H]2CCC[C@@H]1C: 4.6

C4H6FN (±0.16 kcal/mol):

- C=C[C@@H]1C[N@@]1F: 0.0
- C=C[C@@H]1C[N@]1F: 0.4